# Computed bond dissociation enthalpies (isolated molecules, 298.15 K, some bonds left out, ±0.4 kcal/mol)

## CCCC(Br)CO

| bond | radicals formed | bond dissociation enthalpy (kcal/mol) |
| --- | --- | --- |
| C-Br | CCC[CH]CO + [Br] | 73.6 |
| C-C | [CH2]C + [CH2]C(Br)CO | 86.9 |
| C-C | CCC[CH]Br + [CH2]O | 87.5 |
| C-C | [CH3] + [CH2]CC(Br)CO | 90.1 |
| C-C | [CH2]CC + OC[CH]Br | 91.1 |
| C-H | CCCC(Br)[CH]O + [H] | 93.5 |
| C-O | [CH2]C(Br)CCC + [OH] | 93.6 |
| C-H | CC[CH]C(Br)CO + [H] | 96.0 |
| C-H | CCC[C](Br)CO + [H] | 98.9 |
| C-H | C[CH]CC(Br)CO + [H] | 99.2 |
| C-H | [CH2]CCC(Br)CO + [H] | 101.6 |
| O-H | CCCC(Br)C[O] + [H] | 106.2 |

## CCCC(CO)SC

| bond | radicals formed | bond dissociation enthalpy (kcal/mol) |
| --- | --- | --- |
| C-S | CCCC([S])CO + [CH3] | 73.8 |
| C-S | CCC[CH]CO + C[S] | 74.5 |
| C-C | CCC[CH]SC + [CH2]O | 81.0 |
| C-C | [CH2]CC + CS[CH]CO | 83.3 |
| C-C | [CH2]C + [CH2]C(CO)SC | 87.6 |
| C-C | [CH3] + [CH2]CC(CO)SC | 89.9 |
| C-H | CCCC([CH]O)SC + [H] | 93.3 |
| C-H | [CH2]SC(CO)CCC + [H] | 94.0 |
| C-H | CCC[C](CO)SC + [H] | 94.1 |
| C-O | [CH2]C(CCC)SC + [OH] | 95.3 |
| C-H | CC[CH]C(CO)SC + [H] | 97.3 |
| C-H | C[CH]CC(CO)SC + [H] | 98.6 |
| C-H | [CH2]CCC(CO)SC + [H] | 101.4 |
| O-H | CCCC(C[O])SC + [H] | 106.7 |

## CCCC(N)CO

| bond | radicals formed | bond dissociation enthalpy (kcal/mol) |
| --- | --- | --- |
| C-C | CCC[CH]N + [CH2]O | 82.3 |
| C-C | [CH2]CC + N[CH]CO | 83.9 |
| C-C | [CH2]C + [CH2]C(N)CO | 88.6 |
| C-N | CCC[CH]CO + [NH2] | 88.9 |
| C-C | [CH3] + [CH2]CC(N)CO | 90.0 |
| C-H | CCC[C](N)CO + [H] | 92.0 |
| C-H | CCCC(N)[CH]O + [H] | 93.7 |
| C-O | [CH2]C(N)CCC + [OH] | 97.1 |
| C-H | C[CH]CC(N)CO + [H] | 98.6 |
| C-H | CC[CH]C(N)CO + [H] | 99.1 |
| C-H | [CH2]CCC(N)CO + [H] | 101.3 |
| N-H | CCCC([NH])CO + [H] | 102.7 |
| O-H | CCCC(N)C[O] + [H] | 106.6 |

## CN(C)CC(CN)CO

| bond | radicals formed | bond dissociation enthalpy (kcal/mol) |
| --- | --- | --- |
| C-N | [CH3] + C[N]CC(CN)CO | 78.5 |
| C-N | C[N]C + [CH2]C(CN)CO | 80.2 |
| C-C | CN(C)C[CH]CO + [CH2]N | 82.4 |
| C-C | [CH2]N(C)C + NC[CH]CO | 82.8 |
| C-N | [CH2]C(CO)CN(C)C + [NH2] | 86.0 |
| C-C | CN(C)C[CH]CN + [CH2]O | 89.2 |
| C-H | CN(C)[CH]C(CN)CO + [H] | 92.7 |
| C-H | CN(C)CC([CH]N)CO + [H] | 93.0 |
| C-H | CN(C)CC([CH]O)CN + [H] | 93.3 |
| C-H | [CH2]N(C)CC(CN)CO + [H] | 93.8 |
| C-O | [CH2]C(CN)CN(C)C + [OH] | 97.9 |
| C-H | CN(C)C[C](CN)CO + [H] | 99.0 |
| N-H | CN(C)CC(C[NH])CO + [H] | 101.3 |
| O-H | CN(C)CC(CN)C[O] + [H] | 108.0 |

## COC(CO)CCC#N

| bond | radicals formed | bond dissociation enthalpy (kcal/mol) |
| --- | --- | --- |
| C-C | [CH2]C(CO)OC + [CH2]C#N | 82.5 |
| C-C | CO[CH]CCC#N + [CH2]O | 82.8 |
| C-O | [CH3] + N#CCCC([O])CO | 83.3 |
| C-C | CO[CH]CO + [CH2]CC#N | 87.2 |
| C-O | C[O] + N#CCC[CH]CO | 87.5 |
| C-H | COC(CO)C[CH]C#N + [H] | 92.7 |
| C-H | COC([CH]O)CCC#N + [H] | 93.9 |
| C-O | [CH2]C(CCC#N)OC + [OH] | 94.0 |
| C-H | CO[C](CO)CCC#N + [H] | 95.0 |
| C-H | [CH2]OC(CO)CCC#N + [H] | 95.7 |
| C-H | COC([CH]CC#N)CO + [H] | 99.6 |
| O-H | COC(C[O])CCC#N + [H] | 104.9 |
| C-C | [CH2]CC(CO)OC + [C]#N | 120.5 |

## COC(CO)CO

| bond | radicals formed | bond dissociation enthalpy (kcal/mol) |
| --- | --- | --- |
| C-O | [CH3] + [O]C(CO)CO | 83.9 |
| C-C | CO[CH]CO + [CH2]O | 84.1 |
| C-O | C[O] + OC[CH]CO | 88.3 |
| C-H | COC([CH]O)CO + [H] | 92.4 |
| C-O | [CH2]C(CO)OC + [OH] | 94.3 |
| C-H | CO[C](CO)CO + [H] | 94.4 |
| C-H | [CH2]OC(CO)CO + [H] | 97.0 |
| O-H | COC(C[O])CO + [H] | 105.8 |

## COC(CO)CSC

| bond | radicals formed | bond dissociation enthalpy (kcal/mol) |
| --- | --- | --- |
| C-S | [CH2]C(CO)OC + C[S] | 72.0 |
| C-S | COC(CO)C[S] + [CH3] | 73.0 |
| C-C | CO[CH]CO + [CH2]SC | 78.2 |
| C-C | CO[CH]CSC + [CH2]O | 81.9 |
| C-O | [CH3] + CSCC([O])CO | 83.3 |
| C-O | C[O] + CSC[CH]CO | 84.5 |
| C-H | COC([CH]SC)CO + [H] | 90.7 |
| C-H | [CH2]SCC(CO)OC + [H] | 93.2 |
| C-H | COC([CH]O)CSC + [H] | 94.5 |
| C-H | CO[C](CO)CSC + [H] | 95.3 |
| C-O | [CH2]C(CSC)OC + [OH] | 95.9 |
| C-H | [CH2]OC(CO)CSC + [H] | 95.9 |
| O-H | COC(C[O])CSC + [H] | 104.7 |

## COCC(Br)CO

| bond | radicals formed | bond dissociation enthalpy (kcal/mol) |
| --- | --- | --- |
| C-Br | COC[CH]CO + [Br] | 72.2 |
| C-O | C[O] + [CH2]C(Br)CO | 83.3 |
| C-O | [CH3] + [O]CC(Br)CO | 83.8 |
| C-C | [CH2]OC + OC[CH]Br | 87.7 |
| C-C | COC[CH]Br + [CH2]O | 88.7 |
| C-H | CO[CH]C(Br)CO + [H] | 91.2 |
| C-O | [CH2]C(Br)COC + [OH] | 93.8 |
| C-H | [CH2]OCC(Br)CO + [H] | 97.9 |
| C-H | COC[C](Br)CO + [H] | 98.9 |
| O-H | COCC(Br)C[O] + [H] | 106.8 |